Computed reaction energies (gas phase, 298.15 K, from a machine-learned potential, ±0.8 kcal/mol):

{"reaction": "C#Cc1nc2ccc(Cl)cc2[nH]1 + O[N+](=O)[O-] -> C#Cc1nc2c([N+](=O)[O-])cc(Cl)cc2[nH]1 + O", "type": "nitration of the aromatic ring with nitric acid", "reaction_enthalpy_kcal_per_mol": -23.7, "delta_g_kcal_per_mol": -22.4}
{"reaction": "C#Cc1nc2ccc(Cl)cc2[nH]1 + C -> C#C + Cc1nc2ccc(Cl)cc2[nH]1", "type": "exchange of groups with methane", "reaction_enthalpy_kcal_per_mol": 3.2, "delta_g_kcal_per_mol": 2.7}
{"reaction": "C#Cc1nc2ccc(N)cc2[nH]1 + ClCl -> C#Cc1nc2ccc(N)c(Cl)c2[nH]1 + Cl", "type": "chlorination of the aromatic ring", "reaction_enthalpy_kcal_per_mol": -30.7, "delta_g_kcal_per_mol": -30.0}
{"reaction": "C#Cc1nc2ccc(N)cc2[nH]1 + O[N+](=O)[O-] -> C#Cc1nc2cc([N+](=O)[O-])c(N)cc2[nH]1 + O", "type": "nitration of the aromatic ring with nitric acid", "reaction_enthalpy_kcal_per_mol": -31.0, "delta_g_kcal_per_mol": -29.3}